Isomers (calculated, gas phase, 298.15 K):

C6H12N2O2S2 (±0.9 kJ/mol):

isomer                             enthalpy above the lowest of these (kJ/mol)
NCCS[C@@H]1CSC[C@@H]1[N+](=O)[O-]  3
NCCS[C@@H]1CSC[C@H]1[N+](=O)[O-]   0

C10H14OS (±0.9 kJ/mol):

isomer                       enthalpy above the lowest of these (kJ/mol)
O[C@H]1CC[C@@H](c2cccs2)CC1  2
O[C@H]1CC[C@H](c2cccs2)CC1   0

C9H12N6OS (±1.1 kJ/mol):

isomer                                  enthalpy above the lowest of these (kJ/mol)
CC(C)(/N=C\c1cn[nH]c1)[C@@H](O)c1nnns1  37
CC(C)(/N=C/c1cn[nH]c1)[C@@H](O)c1nnns1  0

C11H16N5O4PS2 (±1.4 kJ/mol):

isomer                                          enthalpy above the lowest of these (kJ/mol)
CCS[C@@H](OC[P@](C)c1n[nH]nc1Oc1nncs1)C(=O)OC   9
CCS[C@@H](OC[P@@](C)c1n[nH]nc1Oc1nncs1)C(=O)OC  0

C14H19N3O2S (±1.3 kJ/mol):

isomer                                     enthalpy above the lowest of these (kJ/mol)
CN(C)[C@@H]1CCC[C@@]1(C=O)CC(=O)c1nnccc1S  6
CN(C)[C@@H]1CCC[C@]1(C=O)CC(=O)c1nnccc1S   0

C14H18N2O2 (±3 kJ/mol):

isomer                               enthalpy above the lowest of these (kJ/mol)
CC(=O)NN1CC[C@@H](Cc2ccccc2)CC1=O    82
CC(=O)N[C@@H]1CCN(Cc2ccccc2)C(=O)C1  0

C18H30O3S (±4 kJ/mol):

isomer                                                            enthalpy above the lowest of these (kJ/mol)
C=C[C@@](SC1CCCCC1)(C(=O)O)C1(OCC)CCCCC1                          67
CC[C@@H]1CC[C@H]2[C@@H](C[C@@H]3CSC[C@@H](C(=O)OC)C3)COC[C@@H]12  0

C9H13N5O3S (±1.2 kJ/mol):

isomer                                          enthalpy above the lowest of these (kJ/mol)
O=S(=O)(N[C@@]12CC[C@@H]1[C@H](NO)C2)c1ccnnn1   9
O=S(=O)(N[C@@]12CC[C@@H]1[C@@H](NO)C2)c1ccnnn1  0